# Molecules in contact, calculated (gas phase, best geometry found, against the relaxed molecules far apart, machine-learned potential, ±0.1 kcal/mol)

pair	binding energy (kcal/mol)	closest contact
cyclopentane, C1CCCC1 with neopentane, CC(C)(C)C	2.2	H···H 2.57 Å
bromomethane, CBr with 2-hydroxypyridine, Oc1ccccn1	3.4	H···C 2.80 Å
C#CCC with acetone, CC(C)=O	4.3	H···O 2.54 Å
N=C(N)CCN with methyl formate, COC=O	4.3	H···O 2.26 Å
O/N=C/S with bromomethane, CBr	4.7	H···Br 2.50 Å
CCC1=CCC1 with phenol, Oc1ccccc1	6.3	C···H 2.28 Å
NS(=O)(=O)C[SiH3] with toluene, Cc1ccccc1	7.0	O···H 2.67 Å
hydrogen chloride, Cl with 2-hydroxypyridine, Oc1ccccn1	8.9	H···N 1.64 Å